Distorted molecules: calculated positions (Å), displacements from the relaxed shape (Å), forces (eV/Å, ±0.009) and work on the way back, half of force times distance (eV); atoms in the order of the SMILES, hydrogens last

**CS(=O)(=O)CN(C=O)Cc1ccc([N+](=O)[O-])cc1**

atom x y z dx dy dz Fx Fy Fz work
C1 -4.04 0.76 -1.00 0.01 0.04 -0.09 -0.14 -1.02 4.03 0.20
S2 -2.44 1.45 -0.76 0.01 -0.01 0.03 -0.53 0.68 -1.13 0.02
O3 -2.63 2.79 -0.26 -0.04 0.01 -0.01 0.38 -0.22 0.38 0.01
O4 -1.74 1.28 -2.01 0.02 0.03 0.02 0.41 -0.18 0.52 -0.01
C5 -1.59 0.45 0.54 0.02 -0.04 0.08 3.06 0.66 -5.62 0.21
N6 -1.37 -0.93 0.04 -0.02 -0.06 -0.02 -0.85 2.83 1.91 0.10
C7 -2.22 -1.83 0.55 -0.02 0.01 0.06 3.80 -5.11 -3.89 0.18
O8 -3.21 -1.69 1.13 -0.01 -0.04 -0.03 -3.99 1.48 2.96 0.05
C9 -0.30 -1.20 -0.83 -0.06 -0.04 0.00 1.89 -0.64 0.17 0.04
C10 0.99 -0.67 -0.30 -0.08 -0.03 0.00 2.89 1.72 0.77 0.14
C11 1.64 -1.13 0.85 0.03 0.04 -0.02 -2.35 -2.31 1.82 0.10
C12 2.81 -0.69 1.46 0.00 0.01 0.09 -1.10 0.96 -3.50 0.15
C13 3.46 0.27 0.71 0.00 -0.05 0.03 0.95 2.09 -0.01 0.05
N14 4.75 0.80 1.22 0.01 -0.02 0.02 0.18 2.21 -2.15 0.04
O15 5.17 0.30 2.22 0.00 -0.01 0.00 0.91 -0.30 1.01 0.00
O16 5.29 1.77 0.58 0.00 0.05 0.00 -1.13 -2.36 1.53 0.06
C17 2.94 0.93 -0.39 -0.01 0.06 0.09 -3.48 -3.72 -0.14 0.10
C18 1.70 0.39 -0.92 -0.04 0.01 0.04 0.60 0.43 -0.27 0.02
H19 -3.89 -0.30 -1.20 0.06 0.00 0.04 -0.36 0.08 -0.83 0.03
H20 -4.65 1.38 -1.63 -0.06 0.07 0.01 0.05 0.00 -0.55 0.00
H21 -4.48 0.73 0.08 0.06 -0.04 0.02 0.47 0.28 -1.94 0.01
H22 -0.63 1.06 0.56 0.05 0.03 -0.08 -1.08 -1.01 0.58 0.07
H23 -2.20 0.49 1.32 0.02 -0.01 -0.04 -2.08 -0.04 3.61 0.09
H24 -1.89 -2.92 0.17 0.00 -0.08 0.00 -0.32 1.72 0.71 0.07
H25 -0.44 -0.72 -1.77 0.00 0.01 0.04 -0.42 0.07 -0.97 0.02
H26 -0.14 -2.28 -0.94 0.06 -0.04 0.00 -0.65 0.12 -0.12 0.02
H27 1.09 -1.93 1.42 0.00 0.03 0.02 0.60 0.69 -0.59 0.00
H28 3.26 -1.11 2.27 0.01 -0.01 -0.01 0.76 -1.05 2.07 0.00
H29 3.46 1.59 -0.97 -0.02 -0.07 0.01 1.31 1.78 -0.91 0.08
H30 1.31 0.76 -1.87 0.01 -0.05 -0.01 0.23 0.16 0.55 0.01

Sum of the work: 1.87 eV. Energy above the relaxed shape: 1.90 eV

**CC(C)C[C@@H](CN)CO**

atom x y z dx dy dz Fx Fy Fz work
C1 1.87 0.53 2.01 -0.05 -0.02 0.05 4.32 2.21 -3.16 0.21
C2 1.34 0.06 0.68 -0.02 -0.03 0.06 0.60 0.83 -1.90 0.08
C3 2.33 0.50 -0.55 0.03 0.01 -0.04 -1.45 -0.47 2.08 0.07
C4 -0.08 0.58 0.47 -0.03 -0.07 0.04 2.26 3.57 -3.10 0.22
C5 -0.74 0.23 -0.90 0.02 -0.02 -0.04 0.27 -1.00 2.07 0.03
C6 -0.83 -1.29 -1.05 0.00 -0.02 0.01 0.07 0.33 -1.25 0.01
N7 -1.57 -1.94 0.02 -0.01 -0.02 -0.02 -0.37 -1.86 -0.43 -0.02
C8 -2.10 0.80 -0.85 0.05 -0.08 0.08 -1.73 2.54 -5.58 0.37
O9 -2.96 0.49 0.13 0.04 -0.02 -0.01 -1.72 4.51 1.09 0.08
H10 1.25 0.26 2.75 -0.02 0.01 -0.03 -2.10 -0.85 3.10 0.03
H11 2.94 0.22 2.17 0.03 0.09 0.03 -1.16 -0.43 0.08 0.04
H12 2.06 1.65 1.98 0.05 0.01 0.00 -0.94 -1.05 0.14 0.03
H13 1.24 -1.00 0.63 -0.06 0.01 -0.01 0.47 -0.97 0.27 0.02
H14 2.30 1.60 -0.56 -0.04 0.02 0.04 0.13 -0.24 -0.31 0.01
H15 3.35 0.17 -0.28 0.04 0.04 0.05 -0.29 0.08 -0.38 0.01
H16 1.98 0.07 -1.49 0.01 -0.02 -0.01 0.37 0.25 0.30 0.00
H17 -0.71 0.30 1.22 -0.04 -0.07 -0.06 -1.38 -0.59 1.82 0.01
H18 0.01 1.75 0.47 0.00 0.01 0.01 -0.38 -1.97 0.28 0.01
H19 -0.26 0.62 -1.79 -0.05 -0.03 -0.08 0.26 0.11 0.29 0.02
H20 -1.44 -1.46 -1.94 -0.05 0.01 0.04 0.45 -0.19 -0.26 0.02
H21 0.20 -1.66 -1.19 0.02 0.01 0.01 -0.38 -0.31 -0.08 0.01
H22 -1.76 -2.95 -0.24 -0.04 -0.06 -0.07 0.36 1.96 0.53 0.08
H23 -0.97 -1.97 0.82 0.03 -0.07 -0.07 0.20 -0.21 0.78 0.02
H24 -2.64 0.59 -1.93 -0.02 -0.02 -0.04 1.12 -0.06 1.84 0.05
H25 -2.11 1.90 -0.93 -0.04 -0.06 -0.03 0.58 -0.10 0.28 0.01
H26 -2.81 -0.35 0.28 0.07 0.09 0.01 0.44 -6.08 1.50 0.25

Sum of the work: 1.65 eV. Energy above the relaxed shape: 1.63 eV

**O=C(CCl)CC(=O)c1ccccc1**

atom x y z dx dy dz Fx Fy Fz work
O1 -2.98 2.64 -0.59 -0.04 -0.02 0.01 -2.08 4.00 -2.88 0.01
C2 -2.53 1.82 0.07 -0.05 0.07 0.02 4.03 -4.22 2.01 0.23
C3 -3.42 0.90 0.84 0.01 0.02 -0.02 -0.65 -0.86 0.36 0.02
Cl4 -2.67 0.22 2.32 0.02 0.00 -0.02 0.01 0.07 -0.01 0.00
C5 -0.96 1.49 0.07 0.05 0.04 0.01 -1.73 -1.56 1.32 0.07
C6 -0.68 0.07 -0.46 0.04 0.02 -0.01 -2.05 1.14 0.72 0.03
O7 -1.63 -0.57 -0.87 -0.03 0.06 0.06 0.21 -0.48 -0.44 0.03
C8 0.66 -0.45 -0.39 -0.02 0.01 -0.03 3.24 -0.73 1.03 0.05
C9 1.74 0.27 0.19 0.01 -0.06 0.08 -2.44 1.32 -1.84 0.13
C10 3.02 -0.15 0.12 0.00 0.03 -0.04 1.18 -2.72 1.03 0.06
C11 3.26 -1.52 -0.14 0.00 -0.03 0.10 -2.41 0.81 -2.43 0.13
C12 2.19 -2.27 -0.73 -0.03 0.01 -0.02 3.11 -0.32 1.67 0.06
C13 0.95 -1.77 -0.82 0.02 0.00 -0.05 -3.18 1.72 0.40 0.04
H14 -3.68 0.02 0.21 0.05 -0.02 -0.03 0.15 0.77 0.33 0.01
H15 -4.31 1.45 1.15 -0.01 -0.02 0.01 0.04 -0.14 -0.08 0.00
H16 -0.44 2.17 -0.51 0.07 -0.01 0.06 0.79 1.68 -1.31 0.02
H17 -0.58 1.58 1.09 0.04 0.03 0.01 -0.02 -0.05 0.04 0.00
H18 1.56 1.31 0.43 0.01 -0.04 0.00 -0.08 0.09 0.33 0.00
H19 3.83 0.44 0.47 0.00 0.01 -0.05 0.47 0.62 0.18 0.00
H20 4.23 -1.91 -0.25 -0.04 -0.02 -0.05 1.12 -0.39 0.41 0.03
H21 2.40 -3.30 -0.97 -0.01 0.00 0.05 -0.06 -0.28 -0.24 0.01
H22 0.05 -2.31 -1.05 -0.06 0.06 0.08 0.35 -0.48 -0.61 0.05

Sum of the work: 0.98 eV. Energy above the relaxed shape: 0.99 eV

**N#Cc1ccc([C@@H]2CC[C@@H](CC(=O)O)C2=O)cc1**

atom x y z dx dy dz Fx Fy Fz work
N1 6.43 0.30 2.14 -0.03 0.03 -0.01 -4.50 -0.50 -1.06 -0.07
C2 5.26 0.24 1.83 -0.09 -0.07 0.02 8.85 0.41 2.32 0.39
C3 4.00 0.32 1.40 0.02 -0.04 0.01 -2.54 0.42 -1.32 0.04
C4 3.67 0.14 0.10 0.02 0.01 0.05 -1.66 -0.01 -2.67 0.08
C5 2.27 0.29 -0.28 -0.05 0.10 0.06 5.31 -2.37 -5.94 0.43
C6 1.31 0.50 0.59 0.00 0.04 0.01 -1.93 0.29 2.37 -0.02
C7 -0.06 0.55 0.11 0.06 0.04 -0.01 -3.17 -2.46 0.80 0.15
C8 -1.20 0.77 1.11 0.01 -0.03 -0.04 -0.08 -0.33 1.90 0.03
C9 -2.51 0.35 0.34 -0.01 0.00 -0.10 -0.62 -1.56 7.06 0.35
C10 -2.14 -0.92 -0.18 -0.04 0.03 0.06 0.65 0.76 -7.49 0.23
C11 -2.91 -1.48 -1.51 -0.02 -0.10 -0.05 0.80 2.87 1.84 0.20
C12 -2.78 -0.45 -2.62 -0.03 -0.04 -0.02 2.71 1.95 0.03 0.08
O13 -2.01 0.54 -2.68 0.00 0.00 -0.05 -2.03 -2.48 0.50 0.01
O14 -3.59 -0.77 -3.61 -0.02 -0.05 0.01 -0.21 2.37 -3.20 0.07
C15 -0.68 -0.82 -0.54 -0.07 -0.04 0.01 0.93 3.27 1.03 0.09
O16 -0.03 -1.55 -1.19 -0.07 0.00 0.01 1.05 -2.15 -1.43 0.04
C17 1.65 0.67 1.94 -0.01 -0.02 0.03 0.94 0.83 -0.25 0.02
C18 3.01 0.71 2.27 0.03 0.07 -0.05 -2.86 -0.63 1.73 0.11
H19 4.47 -0.06 -0.66 0.04 0.02 0.00 -1.06 0.07 0.76 0.02
H20 2.07 0.01 -1.49 0.01 0.01 -0.12 0.16 1.12 3.54 0.21
H21 -0.20 1.26 -0.64 0.01 0.01 0.05 0.02 1.03 -1.33 0.03
H22 -1.18 1.78 1.49 0.06 -0.07 0.04 -0.41 0.59 -0.10 0.03
H23 -1.07 0.16 2.10 -0.01 -0.03 0.06 -0.28 0.54 -1.95 0.07
H24 -3.40 0.17 1.12 -0.07 -0.05 -0.02 1.67 0.81 -1.45 0.06
H25 -2.78 1.04 -0.31 0.01 -0.05 -0.01 -1.16 3.09 -3.15 0.07
H26 -2.10 -1.67 0.43 0.04 0.09 -0.07 -0.50 -4.38 4.31 0.36
H27 -3.97 -1.44 -1.28 -0.03 0.08 -0.04 -0.08 -0.97 -0.05 0.04
H28 -2.47 -2.41 -1.85 0.04 -0.07 -0.02 -0.34 -0.35 0.06 0.00
H29 -3.44 -0.02 -4.36 -0.03 0.05 -0.05 -0.42 -2.41 2.45 0.12
H30 0.88 0.91 2.67 -0.02 -0.01 0.03 0.39 -0.13 -0.07 0.00
H31 3.24 0.83 3.29 -0.01 0.01 -0.06 0.38 0.30 0.74 0.02

Sum of the work: 3.26 eV. Energy above the relaxed shape: 3.25 eV